## Calculated conformers (gas phase, atoms numbered as in the SMILES, hydrogens last, ±0.1 kcal/mol)

### CP(C)C1C=CCC=C1

conformer: shape; energy above the lowest (kcal/mol)
1: C1-P2-C4-C5 73°; 0.00
2: C1-P2-C4-C5 -168°; 1.07

### CCOC(=O)[C@H](N)F

conformer: shape | energy above the lowest (kcal/mol)
1: C1-C2-O3-C4 180°; C2-O3-C4-O5 2°; O3-C4-C6-N7 -147°; C4-C6-N7-H15 -48° | 0.00
2: C1-C2-O3-C4 82°; C2-O3-C4-O5 3°; O3-C4-C6-N7 -148°; C4-C6-N7-H15 -174° | 0.01
3: C1-C2-O3-C4 -175°; C2-O3-C4-O5 0°; O3-C4-C6-N7 55°; C4-C6-N7-H15 177° | 0.67
4: C1-C2-O3-C4 178°; C2-O3-C4-O5 3°; O3-C4-C6-N7 -173°; C4-C6-N7-H15 -7° | 2.59
5: C1-C2-O3-C4 -83°; C2-O3-C4-O5 2°; O3-C4-C6-N7 -173°; C4-C6-N7-H15 126° | 2.81

16
CCOC(=O)[C@H](N)F conformer 1, 0.00 kcal/mol
C -1.2778 2.4171 -0.6976
C -0.7942 1.0424 -1.0759
O -0.1889 0.4632 0.0996
C 0.2905 -0.7665 -0.0682
O 0.2768 -1.3832 -1.1007
C 0.8312 -1.3355 1.2357
N 1.9234 -2.1637 0.9594
F -0.2643 -2.0179 1.8094
H -2.0083 2.3604 0.1063
H -0.4495 3.0429 -0.3725
H -1.7480 2.8873 -1.5594
H -0.0493 1.0680 -1.8688
H -1.6064 0.3926 -1.3961
H 1.0874 -0.5521 1.9428
H 1.7161 -2.8081 0.2097
H 2.2614 -2.6468 1.7764

16
CCOC(=O)[C@H](N)F conformer 2, 0.01 kcal/mol
C 1.8325 -1.4176 -0.9118
C 0.7268 -1.7186 0.0712
O 0.2918 -0.5135 0.7381
C -0.5732 0.2377 0.0619
O -1.0408 -0.0258 -1.0149
C -0.8806 1.5266 0.8108
N -2.1943 1.9191 0.5405
F 0.0903 2.4445 0.3510
H 2.6618 -0.9217 -0.4116
H 1.4695 -0.7815 -1.7152
H 2.1970 -2.3480 -1.3451
H -0.1313 -2.1730 -0.4180
H 1.0694 -2.3587 0.8786
H -0.7016 1.4256 1.8770
H -2.4216 2.8170 0.9364
H -2.3955 1.8880 -0.4487

16
CCOC(=O)[C@H](N)F conformer 3, 0.67 kcal/mol
C 0.3899 0.1505 2.5431
C 0.7302 0.7814 1.2191
O 0.1095 -0.0166 0.1904
C 0.3981 0.3548 -1.0590
O 1.1099 1.2750 -1.3598
C -0.2983 -0.5436 -2.0683
N -1.6816 -0.5782 -1.8261
F 0.3127 -1.8063 -1.9732
H -0.6866 0.1305 2.6996
H 0.7681 -0.8681 2.5914
H 0.8443 0.7269 3.3472
H 1.8026 0.8031 1.0370
H 0.3525 1.7992 1.1367
H -0.0865 -0.1749 -3.0672
H -2.1755 -1.1235 -2.5153
H -1.8892 -0.9104 -0.8956

16
CCOC(=O)[C@H](N)F conformer 4, 2.59 kcal/mol
C 0.0491 -2.6416 -0.9368
C 0.5405 -1.2204 -1.0116
O -0.1586 -0.4750 0.0073
C 0.1814 0.8047 0.1031
O 0.9707 1.3678 -0.6116
C -0.5514 1.4872 1.2568
N -0.3275 2.8679 1.2630
F -0.0347 0.8869 2.4127
H 0.2508 -3.0665 0.0438
H -1.0215 -2.6894 -1.1233
H 0.5580 -3.2433 -1.6878
H 0.3345 -0.7617 -1.9771
H 1.6090 -1.1415 -0.8206
H -1.6088 1.2310 1.2444
H 0.3632 3.1596 0.5897
H -1.1548 3.4344 1.2479

### O=C(O[C@H](O)[C@H]1CCS[C@H]2COCN[C@@H]12)c1nnsn1

1: O1-C2-O3-C4 2°; C2-O3-C4-O5 -64°; O3-C4-O5-H22 69°; O3-C4-C6-C7 63°; O1-C2-C16-N17 -179°; C4 on C6 axial; C11 on C10 axial; N14 on C15 equatorial; S9 on C10 equatorial; C6 on C15 axial; hydrogen bond O5-H···O1 2.11 Å | 0.00
2: O1-C2-O3-C4 -5°; C2-O3-C4-O5 -126°; O3-C4-O5-H22 -66°; O3-C4-C6-C7 173°; O1-C2-C16-N17 -178°; hydrogen bond N14-H···O1 2.17 Å | 1.97
3: O1-C2-O3-C4 9°; C2-O3-C4-O5 -150°; O3-C4-O5-H22 67°; O3-C4-C6-C7 -75°; O1-C2-C16-N17 -170° | 3.05
4: O1-C2-O3-C4 -2°; C2-O3-C4-O5 -152°; O3-C4-O5-H22 -94°; O3-C4-C6-C7 55°; O1-C2-C16-N17 6° | 3.13
5: O1-C2-O3-C4 6°; C2-O3-C4-O5 -140°; O3-C4-O5-H22 -68°; O3-C4-C6-C7 -75°; O1-C2-C16-N17 -168° | 3.49

### CC(C)(C)CC(=O)[C@H](O)Oc1ccccc1

1: C1-C2-C5-C6 -55°; C2-C5-C6-O7 -78°; C5-C6-C8-O9 -170°; C6-C8-O9-H29 -20°; C6-C8-O10-C11 -163°; hydrogen bond O9-H···O7 2.03 Å | 0.00
2: C1-C2-C5-C6 66°; C2-C5-C6-O7 -78°; C5-C6-C8-O9 -172°; C6-C8-O9-H29 -17°; C6-C8-O10-C11 -162°; hydrogen bond O9-H···O7 2.01 Å | 0.02
3: C1-C2-C5-C6 -178°; C2-C5-C6-O7 -8°; C5-C6-C8-O9 -176°; C6-C8-O9-H29 -15°; C6-C8-O10-C11 -164°; hydrogen bond O9-H···O7 2.00 Å | 0.26

### CC(C)(C)c1cc2[nH]ncc2cc1C(=O)Nc1ccc[nH]1

1: C1-C2-C5-C6 -14°; C12-C13-C14-O15 -113°; C13-C14-N16-C17 -179°; C14-N16-C17-C18 -177°; hydrogen bond N21-H···O15 2.02 Å | 0.00
2: C1-C2-C5-C6 -141°; C12-C13-C14-O15 73°; C13-C14-N16-C17 -178°; C14-N16-C17-C18 175°; hydrogen bond N21-H···O15 2.03 Å | 2.30
3: C1-C2-C5-C6 -101°; C12-C13-C14-O15 -78°; C13-C14-N16-C17 180°; C14-N16-C17-C18 -177°; hydrogen bond N21-H···O15 2.03 Å | 2.31

### C[S@](=O)/C=C/C=C/O

1: C1-S2-C4-C5 118°; C4-C5-C6-C7 179°; C6-C7-O8-H16 0° | 0.00
2: C1-S2-C4-C5 118°; C4-C5-C6-C7 180°; C6-C7-O8-H16 -180° | 0.68
3: C1-S2-C4-C5 -123°; C4-C5-C6-C7 -180°; C6-C7-O8-H16 0° | 1.29
4: C1-S2-C4-C5 -124°; C4-C5-C6-C7 -180°; C6-C7-O8-H16 179° | 2.17
5: C1-S2-C4-C5 118°; C4-C5-C6-C7 -31°; C6-C7-O8-H16 -2° | 3.13

16
C[S@](=O)/C=C/C=C/O conformer 1, 0.00 kcal/mol
C -2.3098 1.8713 0.9503
S -0.5613 1.8672 1.3756
O 0.1226 2.7115 0.3689
C -0.2567 0.1787 0.9388
C 0.6161 -0.0917 -0.0387
C 1.0054 -1.4199 -0.4549
C 1.8793 -1.6028 -1.4545
O 2.3141 -2.7922 -1.9298
H -2.6853 2.8695 1.1615
H -2.4023 1.6390 -0.1082
H -2.8309 1.1372 1.5628
H -0.7458 -0.5726 1.5471
H 1.0572 0.7571 -0.5529
H 0.5774 -2.2762 0.0554
H 2.3255 -0.7740 -1.9854
H 1.8948 -3.5021 -1.4358

16
C[S@](=O)/C=C/C=C/O conformer 2, 0.68 kcal/mol
C 0.6502 -0.4680 -3.0567
S 1.6075 0.3290 -1.7584
O 2.3708 -0.7416 -1.0753
C 0.2316 0.7367 -0.7226
C 0.1667 0.2155 0.5080
C -0.8664 0.5114 1.4731
C -0.8589 -0.0602 2.6826
O -1.8242 0.2060 3.6002
H -0.0513 0.2496 -3.4794
H 1.3553 -0.7955 -3.8165
H 0.1295 -1.3174 -2.6203
H -0.4701 1.4623 -1.1157
H 0.9517 -0.4810 0.7880
H -1.6592 1.2023 1.2177
H -0.0835 -0.7573 2.9763
H -1.6496 -0.2916 4.3991

16
C[S@](=O)/C=C/C=C/O conformer 3, 1.29 kcal/mol
C 1.9558 0.1632 -2.3971
S 1.5970 -1.1608 -1.2350
O 1.2771 -2.3473 -2.0635
C 0.0784 -0.4884 -0.6419
C -0.0816 -0.2467 0.6666
C -1.2904 0.2725 1.2642
C -1.3744 0.4960 2.5833
O -2.4485 0.9761 3.2465
H 2.0871 1.0974 -1.8547
H 2.8721 -0.1102 -2.9148
H 1.1330 0.2311 -3.1063
H -0.7067 -0.3501 -1.3781
H 0.7514 -0.4487 1.3332
H -2.1393 0.4780 0.6213
H -0.5489 0.3012 3.2533
H -3.1622 1.1365 2.6230

16
C[S@](=O)/C=C/C=C/O conformer 4, 2.17 kcal/mol
C 1.6032 -2.6238 0.6437
S 2.0175 -0.8806 0.7899
O 2.5254 -0.7024 2.1705
C 0.3580 -0.2869 0.7367
C 0.0009 0.6165 -0.1871
C -1.3191 1.1897 -0.3051
C -1.6011 2.0844 -1.2592
O -2.8384 2.6259 -1.3793
H 2.5370 -3.1770 0.7063
H 1.1159 -2.8022 -0.3127
H 0.9535 -2.8931 1.4744
H -0.3104 -0.6458 1.5121
H 0.7496 0.9422 -0.9032
H -2.0920 0.8933 0.3915
H -0.8541 2.4086 -1.9741
H -2.8459 3.2513 -2.1044